# Computed electron affinities of radicals (isolated molecules, 298.15 K, from a machine-learned potential, ±1.9 kJ/mol)

| radical | anion | electron affinity (kJ/mol) |
| --- | --- | --- |
| [CH2]C(=O)N=CBr | [CH2-]C(=O)N=CBr | 236.5 |
| [O]Oc1ccccc1 | [O-]Oc1ccccc1 | 191.1 |
| [NH]CCC=NCC(N)=O | [NH-]CCC=NCC(N)=O | 124.3 |
| NCCC=N[CH]C(N)=O | NCCC=N[CH-]C(N)=O | 173.2 |
| [NH]C(=O)CN=CCCN | [NH-]C(=O)CN=CCCN | 283.2 |
| [O]CCC1CCCC1O | [O-]CCC1CCCC1O | 267.1 |
| [O]C1CCCC1CCO | [O-]C1CCCC1CCO | 260.8 |
| N#C[CH]C(=O)NCN | N#C[CH-]C(=O)NCN | 266.9 |
| N#CCC(=O)[N]CN | N#CCC(=O)[N-]CN | 329.4 |
| N#CCC(=O)NC[NH] | N#CCC(=O)NC[NH-] | 169.5 |
| Cc1cncc(C)c1[O] | Cc1cncc(C)c1[O-] | 271.3 |
| N[CH]C(=O)NCC=O | N[CH-]C(=O)NCC=O | 129.2 |
| NCC(=O)[N]CC=O | NCC(=O)[N-]CC=O | 310.5 |
| NCC(=O)N[CH]C=O | NCC(=O)N[CH-]C=O | 184.5 |
| [C]#CC1C2CCCC12 | [C-]#CC1C2CCCC12 | 268.6 |